**Fish cut from germanium, Ge22H30, heated, 1.5 ps at each temperature, computed**

temperature (K),bonds left from before heating,pieces,outcome
300,100%,1,holds its shape
700,100%,1,holds its shape
1100,100%,1,holds its shape
1600,100%,1,holds its shape
2200,100%,1,holds its shape

Relaxed (Å):
Ge (-5.50, 0.01, -0.02); Ge (-4.13, -1.39, -1.42); Ge (-4.14, 1.41, 1.39); Ge (-2.76, -2.79, -0.02); Ge (-2.72, 0.00, -2.80); Ge (-2.77, 0.01, 2.79); Ge (-2.73, 2.80, 0.01); Ge (-1.40, -1.42, 1.42); Ge (-1.36, 1.40, -1.39); Ge (0.01, -2.81, 2.81); Ge (-0.01, -0.02, 0.03); Ge (1.38, -4.20, 1.40); Ge (1.37, -1.41, -1.38); Ge (1.38, -1.40, 4.21); Ge (1.37, 1.39, 1.42); Ge (2.76, -2.80, 0.02); Ge (2.72, 0.01, -2.79); Ge (2.76, -0.01, 2.82); Ge (2.72, 2.79, 0.01); Ge (4.14, -1.38, 1.39); Ge (4.10, 1.41, -1.40); Ge (5.51, 0.02, -0.01); H (-6.40, 0.88, -0.89); H (-6.39, -0.87, 0.86); H (-5.03, -2.25, -2.31); H (-5.04, 2.29, 2.25); H (-1.84, -3.66, -0.88); H (-3.64, -3.72, 0.82); H (-1.81, -0.87, -3.67); H (-3.59, 0.86, -3.72); H (-1.86, 0.87, 3.67); H (-3.66, -0.83, 3.71); H (-1.83, 3.67, 0.89); H (-3.60, 3.73, -0.84); H (-0.42, 2.26, -2.24); H (-0.89, -3.68, 3.69); H (0.48, -5.08, 0.53); H (2.25, -5.11, 2.26); H (0.45, -2.29, -2.23); H (0.48, -0.53, 5.09); H (2.26, -2.26, 5.12); H (0.45, 2.24, 2.30); H (3.67, -3.67, -0.87); H (3.60, -0.84, -3.70); H (1.81, 0.87, -3.66); H (3.67, 0.88, 3.68); H (3.60, 3.71, 0.86); H (1.81, 3.67, -0.86); H (5.04, -2.26, 2.27); H (4.98, 2.30, -2.28); H (6.40, 0.91, 0.85); H (6.40, -0.85, -0.90)


**Mushroom cut from different solids and heated, 1.5 ps at each temperature**

| cut from | atoms | 300 K | 700 K | 1100 K | 1600 K | 2200 K |
| --- | --- | --- | --- | --- | --- | --- |
| table salt | Na17Cl17 | bends but holds | bends but holds | rearranges | loses its order and sheds a piece | loses its order |
| calcium oxide | Ca15O15 | bends but holds | bends but holds | bends but holds | bends but holds | rearranges |
| diamond | C22H28 | holds its shape | holds its shape | holds its shape | holds its shape | holds its shape |
| gallium nitride | Ga10N10 | bends but holds | bends but holds | bends but holds | bends but holds | loses its order and sheds a piece |
| silicon | H30Si22 | holds its shape | holds its shape | holds its shape | holds its shape | bends but holds |
| germanium | Ge23H28 | holds its shape | holds its shape | holds its shape | holds its shape | loses a piece |
| gold | Au28 | bends but holds | bends but holds | bends but holds | rearranges | loses its order and draws into a ball |
| silicon carbide | C13H30Si15 | holds its shape | holds its shape | holds its shape | holds its shape | holds its shape |
| silver | Ag34 | bends but holds | bends but holds | rearranges | loses its order | loses its order |
| copper | Cu32 | loses its shape without heat | loses its shape without heat | loses its shape without heat | loses its shape without heat | loses its shape without heat |
| cubic boron nitride | B10H26N10 | holds its shape | holds its shape | holds its shape | loses a piece | loses a piece |


**Spider cut from table salt, Na18Cl18, heated, 1.5 ps at each temperature**

| temperature (K) | bonds left from before heating | pieces | outcome |
| --- | --- | --- | --- |
| 300 | 100% | 1 | bends but holds |
| 700 | 91% | 1 | bends but holds |
| 1100 | 78% | 1 | rearranges |
| 1600 | 49% | 1 | loses its order |
| 2200 | 30% | 2 | loses its order and sheds a piece |

Pieces at the end of 2200 K: Na17Cl17 and NaCl

Relaxed (Å):
Cl -5.51 -6.27 -3.02
Na -5.62 -3.82 -3.06
Cl -3.73 -2.23 -2.36
Cl -2.75 2.94 -2.36
Cl -0.91 -5.58 -2.64
Na -3.29 -6.28 -1.74
Cl -2.95 -5.16 0.62
Na -2.86 -2.55 0.32
Na -3.05 0.34 -2.24
Cl -2.70 0.19 0.41
Na -2.29 2.82 0.23
Cl -1.54 3.93 2.48
Na -0.34 -5.32 -0.01
Na -1.13 -2.97 -2.78
Cl -0.24 -2.69 -0.29
Cl -0.48 -0.21 -3.07
Na -0.08 -0.09 -0.17
Cl 0.82 -0.30 2.44
Na -0.25 2.59 -2.97
Cl 0.62 2.58 -0.32
Na -0.11 1.96 3.42
Na 0.77 4.72 1.48
Cl 1.98 -5.19 1.39
Na 2.00 -2.47 1.22
Na 2.12 0.16 -3.15
Cl 2.79 -0.57 -0.75
Na 2.51 1.36 1.32
Cl 2.31 2.66 -3.69
Na 3.06 3.60 -1.36
Cl 2.26 3.25 3.23
Cl 2.90 5.69 0.25
Cl 4.84 -2.38 1.81
Na 5.21 -0.35 0.25
Cl 4.88 2.28 0.38
Na 4.38 -4.86 1.98
Na 4.28 4.34 1.96


**Spiral cut from magnesium oxide, Mg23O23**

Root-mean-square spreads of the atoms along three axes (Å): as cut 3.8 × 3.5 × 2.9, relaxed 3.9 × 3.4 × 1.6

Energy released: 54.7 eV, ±2%